Relaxed molecules, computed positions (Å). Atoms in the order of the SMILES, hydrogens last

17
C5H7F2NO2
N -0.462 2.006 2.228
C -0.174 0.735 1.888
O 0.630 0.057 2.514
C -0.921 0.162 0.701
C 0.004 -0.568 -0.235
O 0.836 -1.466 0.333
C -0.033 -0.382 -1.559
C 0.851 -1.118 -2.488
F 1.568 -0.241 -3.253
F 0.112 -1.858 -3.367
H 0.023 2.416 3.005
H -1.074 2.572 1.675
H -1.636 -0.555 1.112
H -1.473 0.924 0.158
H 0.933 -1.218 1.271
H -0.734 0.315 -1.992
H 1.550 -1.783 -1.988

Bonds of each atom but hydrogen, with their lengths:
N1: C2 1.347, H11 1.004, H12 1.000
C2: N1 1.347, O3 1.224, C4 1.515
O3: C2 1.224
C4: C2 1.515, C5 1.505, H13 1.093, H14 1.086
C5: C4 1.505, O6 1.350, C7 1.338
O6: C5 1.350, H15 0.975
C7: C5 1.338, C8 1.479, H16 1.079
C8: C7 1.479, F9 1.367, F10 1.366, H17 1.087
F9: C8 1.367
F10: C8 1.366

Double bonds: C2=O3, C5=C7

C5=C7 Z: O6 and C8 on the same side

SMILES: NC(=O)C/C(O)=C/C(F)F

22
C8H11F3
C -0.785 -0.759 2.247
C -1.304 0.477 1.523
C -0.187 1.390 1.090
C -0.312 2.255 -0.120
C 0.654 1.087 -0.137
C 0.352 -0.074 -0.980
C 1.280 -0.818 -1.581
C 0.945 -1.989 -2.432
F -0.370 -2.213 -2.522
F 1.404 -1.834 -3.685
F 1.506 -3.114 -1.961
H -1.604 -1.389 2.591
H -0.149 -1.352 1.592
H -0.194 -0.473 3.118
H -1.975 1.038 2.177
H -1.902 0.181 0.659
H 0.385 1.810 1.909
H -1.208 2.146 -0.715
H 0.108 3.249 -0.105
H 1.704 1.335 -0.060
H -0.689 -0.332 -1.125
H 2.339 -0.617 -1.483

Bonds of each atom but hydrogen, with their lengths:
C1: C2 1.524, H12 1.089, H13 1.089, H14 1.091
C2: C1 1.524, C3 1.506, H15 1.092, H16 1.092
C3: C2 1.506, C4 1.493, C5 1.518, H17 1.084
C4: C3 1.493, C5 1.516, H18 1.081, H19 1.079
C5: C3 1.518, C4 1.516, C6 1.466, H20 1.082
C6: C5 1.466, C7 1.333, H21 1.082
C7: C6 1.333, C8 1.486, H22 1.082
C8: C7 1.486, F9 1.337, F10 1.343, F11 1.342
F9: C8 1.337
F10: C8 1.343
F11: C8 1.342

Double bond: C6=C7

C6=C7 E: C5 and C8 on opposite sides

SMILES: CC[C@@H]1C[C@@H]1/C=C/C(F)(F)F

10
C3H4ClNO
O -0.135 -0.602 -1.944
C -0.841 -0.052 -1.134
C -0.303 0.597 0.092
N 1.158 0.660 0.246
C 0.424 -0.241 1.087
Cl 0.555 -1.972 0.871
H -1.931 0.001 -1.267
H -0.858 1.452 0.455
H 1.559 0.142 -0.536
H 0.372 0.015 2.132

Bonds of each atom but hydrogen, with their lengths:
O1: C2 1.207
C2: O1 1.207, C3 1.488, H7 1.099
C3: C2 1.488, N4 1.470, C5 1.490, H8 1.082
N4: C3 1.470, C5 1.435, H9 1.020
C5: C3 1.490, N4 1.435, Cl6 1.749, H10 1.077
Cl6: C5 1.749

Double bond: O1=C2

SMILES: O=C[C@@H]1N[C@@H]1Cl

21
C8H10O3
C -1.972 -4.345 0.694
O -1.419 -3.062 1.009
C -1.033 -2.349 -0.061
O -1.133 -2.740 -1.198
C -0.480 -1.043 0.351
C -0.033 -0.175 -0.567
C 0.517 1.120 -0.228
C 0.960 1.990 -1.152
C 1.523 3.321 -0.843
C 1.621 3.763 0.596
O 1.899 4.038 -1.752
H -2.853 -4.232 0.070
H -2.228 -4.793 1.647
H -1.238 -4.950 0.168
H -0.455 -0.822 1.410
H -0.086 -0.455 -1.613
H 0.559 1.376 0.824
H 0.921 1.745 -2.206
H 2.054 4.757 0.626
H 0.634 3.780 1.058
H 2.243 3.073 1.166

Bonds of each atom but hydrogen, with their lengths:
C1: O2 1.432, H12 1.085, H13 1.084, H14 1.087
O2: C1 1.432, C3 1.342
C3: O2 1.342, O4 1.207, C5 1.477
O4: C3 1.207
C5: C3 1.477, C6 1.340, H15 1.082
C6: C5 1.340, C7 1.447, H16 1.084
C7: C6 1.447, C8 1.344, H17 1.084
C8: C7 1.344, C9 1.478, H18 1.083
C9: C8 1.478, C10 1.509, O11 1.217
C10: C9 1.509, H19 1.085, H20 1.090, H21 1.090
O11: C9 1.217

Double bonds: C3=O4, C5=C6, C7=C8, C9=O11

C5=C6 E: C3 and C7 on opposite sides
C7=C8 E: C6 and C9 on opposite sides

SMILES: COC(=O)/C=C/C=C/C(C)=O

19
C6H8ClNO3
C -0.685 -2.632 0.813
C -1.559 -1.793 0.268
C -1.292 -0.331 0.116
O -0.015 -0.007 0.495
C 0.203 1.337 0.702
C 1.332 1.921 0.314
C 2.395 1.219 -0.448
Cl 3.843 0.958 0.586
N -1.503 0.014 -1.373
O -2.667 0.033 -1.735
O -0.526 0.221 -2.062
H 0.271 -2.289 1.176
H -0.923 -3.681 0.906
H -2.521 -2.121 -0.101
H -2.050 0.280 0.613
H -0.586 1.856 1.233
H 1.482 2.958 0.579
H 2.735 1.810 -1.291
H 2.064 0.245 -0.788

Bonds of each atom but hydrogen, with their lengths:
C1: C2 1.328, H12 1.079, H13 1.080
C2: C1 1.328, C3 1.494, H14 1.081
C3: C2 1.494, O4 1.371, N9 1.543, H15 1.093
O4: C3 1.371, C5 1.377
C5: O4 1.377, C6 1.329, H16 1.083
C6: C5 1.329, C7 1.484, H17 1.081
C7: C6 1.484, Cl8 1.798, H18 1.084, H19 1.083
Cl8: C7 1.798
N9: C3 1.543, O10 1.219, O11 1.213
O10: N9 1.219
O11: N9 1.213

Double bonds: C1=C2, C5=C6, N9=O10

C3 [C@@H]: H15, O4, N9 clockwise seen from C2
C5=C6 Z: O4 and C7 on the same side

SMILES: C=C[C@@H](O/C=C\CCl)[N+](=O)[O-]

26
C13H9F3S
F -3.751 0.437 -1.878
C -2.695 1.181 -2.227
F -2.747 2.298 -1.488
F -2.873 1.553 -3.500
C -1.401 0.449 -2.031
C -0.305 0.763 -2.827
C 0.903 0.113 -2.606
C 1.013 -0.831 -1.593
C -0.082 -1.140 -0.785
C 0.048 -2.130 0.310
C 0.481 -1.849 1.548
C 0.883 -0.567 2.104
C 1.363 -0.392 3.381
C 1.668 0.957 3.690
C 1.410 1.793 2.641
S 0.806 0.950 1.281
C -1.297 -0.497 -1.019
H -0.399 1.500 -3.610
H 1.759 0.348 -3.221
H 1.958 -1.325 -1.412
H -0.222 -3.154 0.086
H 0.545 -2.666 2.257
H 1.486 -1.216 4.069
H 2.056 1.291 4.639
H 1.544 2.860 2.594
H -2.154 -0.727 -0.401

Bonds of each atom but hydrogen, with their lengths:
F1: C2 1.338
C2: F1 1.338, F3 1.340, F4 1.338, C5 1.500
F3: C2 1.340
F4: C2 1.338
C5: C2 1.500, C6 1.390, C17 1.389
C6: C5 1.390, C7 1.389, H18 1.079
C7: C6 1.389, C8 1.389, H19 1.080
C8: C7 1.389, C9 1.395, H20 1.082
C9: C8 1.395, C10 1.482, C17 1.394
C10: C9 1.482, C11 1.341, H21 1.082
C11: C10 1.341, C12 1.454, H22 1.084
C12: C11 1.454, C13 1.375, S16 1.728
C13: C12 1.375, C14 1.417, H23 1.080
C14: C13 1.417, C15 1.366, H24 1.078
C15: C14 1.366, S16 1.710, H25 1.076
S16: C12 1.728, C15 1.710
C17: C5 1.389, C9 1.394, H26 1.081

Double bond: C10=C11
Aromatic bonds: C5:C6, C5:C17, C6:C7, C7:C8, C8:C9, C9:C17, C12:C13, C12:S16, C13:C14, C14:C15, C15:S16

C10=C11 Z: C9 and C12 on the same side

SMILES: FC(F)(F)c1cccc(/C=C\c2cccs2)c1

27
C11H13BrN2
C -1.128 0.846 2.770
C -0.745 1.285 1.574
C 0.372 0.696 0.751
N 1.108 -0.337 1.468
C 2.103 0.009 2.364
C 2.275 1.215 2.914
Br 3.648 1.504 4.174
C -0.153 0.116 -0.543
C 0.470 0.393 -1.756
C 0.023 -0.177 -2.941
C -1.063 -1.052 -2.937
N -1.555 -1.583 -4.129
C -1.693 -1.333 -1.721
C -1.245 -0.753 -0.544
H -0.624 0.017 3.245
H -1.947 1.315 3.295
H -1.255 2.122 1.109
H 1.062 1.512 0.495
H 1.335 -1.133 0.896
H 2.762 -0.805 2.639
H 1.651 2.075 2.737
H 1.321 1.064 -1.777
H 0.517 0.059 -3.875
H -0.877 -1.643 -4.870
H -2.063 -2.444 -4.022
H -2.545 -1.999 -1.704
H -1.750 -0.971 0.388

Bonds of each atom but hydrogen, with their lengths:
C1: C2 1.330, H15 1.080, H16 1.080
C2: C1 1.330, C3 1.507, H17 1.085
C3: C2 1.507, N4 1.457, C8 1.512, H18 1.099
N4: C3 1.457, C5 1.383, H19 1.006
C5: N4 1.383, C6 1.337, H20 1.083
C6: C5 1.337, Br7 1.886, H21 1.077
Br7: C6 1.886
C8: C3 1.512, C9 1.391, C14 1.396
C9: C8 1.391, C10 1.389, H22 1.084
C10: C9 1.389, C11 1.395, H23 1.083
C11: C10 1.395, N12 1.395, C13 1.398
N12: C11 1.395, H24 1.006, H25 1.005
C13: C11 1.398, C14 1.387, H26 1.082
C14: C8 1.396, C13 1.387, H27 1.082

Double bonds: C1=C2, C5=C6
Aromatic bonds: C8:C9, C8:C14, C9:C10, C10:C11, C11:C13, C13:C14

C3 [C@@H]: H18, N4, C8 clockwise seen from C2
C5=C6 E: N4 and Br7 on opposite sides

SMILES: C=C[C@@H](N/C=C/Br)c1ccc(N)cc1

25
C9H14O2
C -2.151 1.246 1.160
C -1.649 -0.094 0.618
C -2.812 -1.088 0.570
C -0.546 -0.634 1.517
C -1.151 0.122 -0.796
C 0.054 -0.150 -1.224
C 1.268 -0.422 -1.629
C 2.387 0.577 -1.580
C 3.601 0.039 -0.871
O 3.792 -1.107 -0.561
O 4.501 1.017 -0.635
H -2.932 1.659 0.520
H -2.566 1.118 2.160
H -1.338 1.971 1.215
H -3.230 -1.227 1.568
H -3.607 -0.725 -0.083
H -2.478 -2.055 0.198
H -0.168 -1.586 1.147
H 0.292 0.062 1.571
H -0.930 -0.786 2.526
H -1.872 0.531 -1.500
H 1.501 -1.407 -2.012
H 2.075 1.499 -1.093
H 2.712 0.851 -2.587
H 5.252 0.593 -0.202

Bonds of each atom but hydrogen, with their lengths:
C1: C2 1.530, H12 1.091, H13 1.090, H14 1.091
C2: C1 1.530, C3 1.531, C4 1.522, C5 1.515
C3: C2 1.531, H15 1.091, H16 1.091, H17 1.089
C4: C2 1.522, H18 1.089, H19 1.091, H20 1.090
C5: C2 1.515, C6 1.307, H21 1.088
C6: C5 1.307, C7 1.308
C7: C6 1.308, C8 1.501, H22 1.082
C8: C7 1.501, C9 1.505, H23 1.088, H24 1.093
C9: C8 1.505, O10 1.202, O11 1.350
O10: C9 1.202
O11: C9 1.350, H25 0.965

Double bonds: C5=C6, C6=C7, C9=O10

SMILES: CC(C)(C)C=C=CCC(=O)O